## Calculated isomers (isolated molecules, 298.15 K)

### C7H9NOS2 (±0.2 kcal/mol)

isomer: ΔH relative to the lowest isomer listed (kcal/mol)
C[S@@](=O)[N@]1C[C@H]1c1cccs1: 0.0
C[S@@](=O)[N@@]1C[C@@H]1c1cccs1: 0.3
C[S@@](=O)[N@]1C[C@@H]1c1cccs1: 3.5
C[S@@](=O)[N@@]1C[C@H]1c1cccs1: 5.4

### C8H13N3 (±0.5 kcal/mol)

CCc1cc(C)nc(CN)n1: 0.0
CC(C)(C)c1cnc(N)cn1: 0.1
CC(C)c1cnc(CN)cn1: 10.6
NCC[C@@H](N)c1ccncc1: 11.5
CN(C)c1ccc(CN)cn1: 15.9
CCc1cnc(N(C)C)cn1: 16.0
CC(C)(C)c1cc(N)cnn1: 20.9
CN(C)[C@@H](N)c1cccnc1: 21.0
CN(C)c1cccnc1CN: 21.6
CCc1ccc(N(C)C)nn1: 34.1
NCc1cc(C2CCC2)n[nH]1: 35.0
Cc1nnncc1C(C)(C)C: 45.8

### C8H13NO3 (±0.2 kcal/mol)

CN(C)/C=C/C(=O)CCC(=O)O: 0.0
CN(C)/C=C\C(=O)CCC(=O)O: 4.9

### C9H9FO (±0.2 kcal/mol)

CO/C=C/c1ccc(F)cc1: 0.0
CO/C=C\c1ccc(F)cc1: 0.4

### C3H3F2NO (±0.3 kcal/mol)

O=C=NCC(F)F: 0.0
N#C[C@@](O)(F)CF: 15.8

### C8H10O4 (±0.2 kcal/mol)

C=C[C@@H]1C(=O)OC[C@H]1CC(=O)O: 0.0
C=C[C@@H]1C(=O)OC[C@@H]1CC(=O)O: 1.0

### C15H21N3S (±0.3 kcal/mol)

C(=N\c1cncc(SC2CCC2)c1)/[C@@H]1CCCNC1: 0.0
C(=N/c1cncc(SC2CCC2)c1)/[C@@H]1CCCNC1: 2.7

### C13H26O2Si (±0.3 kcal/mol)

C[Si](C)(C)[C@@H]1CC[C@@H](OCCO)[C@H]2CC[C@H]21: 0.0
C[Si](C)(C)[C@@H]1CC[C@H](OCCO)[C@@H]2CC[C@@H]21: 1.8
C[Si](C)(C)[C@@H]1CC[C@@H](OCCO)[C@@H]2CC[C@H]21: 3.7
C[Si](C)(C)[C@@H]1CC[C@@H](OCCO)[C@H]2CC[C@@H]21: 8.8